## Computed geometry and vibrations of C=CC/C(Cc1ccc(F)cc1)=N/O, C11H12FNO (isolated molecules, Å, at the energy minimum)

26
C=CC/C(Cc1ccc(F)cc1)=N/O
C -0.532 0.394 -1.796
H -2.761 3.074 -0.135
C 0.368 -1.659 1.310
H -2.024 0.388 -3.366
N 0.915 0.274 2.556
H 0.535 -3.180 -0.977
H 1.388 1.830 3.459
C -1.709 0.803 -2.420
O 1.333 1.622 2.524
H 1.671 -0.194 -0.557
C -2.480 1.765 -1.799
H 2.331 -2.655 1.450
H 0.086 -0.358 -2.269
H -0.489 -1.715 0.635
C 1.454 -2.570 0.817
C 1.135 0.492 0.100
H -0.652 2.329 0.972
H 2.208 -3.891 -0.641
H 1.778 1.344 0.306
C 0.832 -0.230 1.384
H 0.042 -1.958 2.306
C -0.137 0.941 -0.578
C -0.949 1.906 0.022
F -3.617 2.168 -2.392
C -2.125 2.327 -0.585
C 1.400 -3.247 -0.328

Vibrational wavenumbers, cm⁻¹: 21, 25, 63, 72, 85, 165, 189, 223, 314, 344, 369, 381, 415, 418, 423, 431, 457, 518, 566, 613, 644, 705, 726, 788, 828, 834, 861, 864, 908, 936, 942, 952, 964, 984, 995, 1026, 1036, 1109, 1121, 1178, 1179, 1226, 1239, 1264, 1287, 1311, 1317, 1324, 1329, 1354, 1406, 1450, 1456, 1477, 1489, 1551, 1643, 1658, 1688, 1710, 3039, 3066, 3102, 3129, 3139, 3156, 3178, 3189, 3215, 3215, 3235, 3847
Zero-point energy: 130.6 kcal/mol
Entropy at 298.15 K (vibrations below 60 cm^-1 counted as 60): 483.6 J/(mol K)
Rotational constants (GHz): 1.048, 0.403, 0.315